Computed tautomeric equilibria (isolated molecules, 298.15 K, ±0.014 to 0.04 eV)

| tautomer A | tautomer B | ΔH (A to B) (eV) | ΔG (A to B) (eV) |
| --- | --- | --- | --- |
| c1cnc2nn[nH]c2c1 | c1c[nH]c2nnnc-2c1 | 0.482 | 0.482 |
| c1cnc2nn[nH]c2c1 | c1cnc2[nH]nnc2c1 | -0.140 | -0.138 |
| c1cnc2nn[nH]c2c1 | c1cnc2n[nH]nc2c1 | -0.030 | -0.022 |
| c1cnnc(Cc2c[nH]c3c2CCC(CCCC2CCCC2)N3)c1 | C1=C(Cc2cccnn2)C2CCC(CCCC3CCCC3)N=C2N1 | 0.339 | 0.340 |
| c1cnnc(Cc2c[nH]c3c2CCC(CCCC2CCCC2)N3)c1 | C1=C(Cc2cccnn2)C2CCC(CCCC3CCCC3)NC2=N1 | 0.299 | 0.264 |
| c1coc(CCc2nnco2)n1 | C1=COC(=CCc2nnco2)N1 | 0.894 | 0.928 |
| c1n[nH]c(COc2nc[nH]n2)n1 | c1nc(COc2nnc[nH]2)n[nH]1 | 0.354 | 0.317 |
| c1n[nH]c(COc2nc[nH]n2)n1 | c1n[nH]c(OCc2nnc[nH]2)n1 | 0.107 | 0.105 |
| c1n[nH]c(COc2nc[nH]n2)n1 | c1n[nH]c(OCc2nc[nH]n2)n1 | 0.072 | 0.037 |
| c1n[nH]c(COc2nc[nH]n2)n1 | c1nc(OCc2nnc[nH]2)n[nH]1 | 0.214 | 0.213 |
| c1n[nH]c2c1C1CCCCCC1C2 | c1[nH]nc2c1C1CCCCCC1C2 | -0.043 | -0.041 |
| c1n[nH]c2c1CC2 | c1[nH]nc2c1CC2 | -0.049 | -0.045 |
| c1n[nH]c2c1CCC1CCNCC21 | c1[nH]nc2c1CCC1CCNCC21 | -0.006 | -0.007 |
| c1n[nH]c2c1CCCO2 | c1[nH]nc2c1CCCO2 | -0.039 | -0.037 |